# Electron affinities of radicals (calculated, isolated molecules, 298.15 K, machine-learned potential, ±0.02 eV)

radical: anion; electron affinity (eV)
[NH]Cc1cccc(C(=O)NCCl)c1: [NH-]Cc1cccc(C(=O)NCCl)c1; 1.520
[CH2]C(=O)c1cscc1OC: [CH2-]C(=O)c1cscc1OC; 1.959
CC(=O)O[CH]C(=O)N(C)CO: CC(=O)O[CH-]C(=O)N(C)CO; 1.975
[NH]c1cccc2ccc(C=O)cc12: [NH-]c1cccc2ccc(C=O)cc12; 2.222
[CH2]C(=O)Oc1ccc(CC)c(Cl)c1: [CH2-]C(=O)Oc1ccc(CC)c(Cl)c1; 2.328
[CH2]C(=O)OCC(=O)N(C)CO: [CH2-]C(=O)OCC(=O)N(C)CO; 2.387
[CH2]C(=O)N=CC(N)=O: [CH2-]C(=O)N=CC(N)=O; 2.552
[O]CC=NCC(F)(F)F: [O-]CC=NCC(F)(F)F; 2.598
CC(CCl)C(=O)O[O]: CC(CCl)C(=O)O[O-]; 2.794
CC(=O)OCC(=O)N(C)C[O]: CC(=O)OCC(=O)N(C)C[O-]; 2.851
[C]#Cc1cccc(C(C)C)n1: [C-]#Cc1cccc(C(C)C)n1; 3.343
NCc1cccc(C(=O)[N]CCl)c1: NCc1cccc(C(=O)[N-]CCl)c1; 3.456
CC(=O)N=CC([NH])=O: CC(=O)N=CC([NH-])=O; 3.619